# Conformers of NC(=O)[C@H]1N[C@@H]1C(=O)O, computed (gas phase, atoms numbered as in the SMILES, hydrogens last, machine-learned potential, ±0.4 kJ/mol)

conformer	shape	relative energy (kJ/mol)
1	H10-N1-C2-O3 -168°; N1-C2-C4-N5 -7°; N5-C6-C7-O8 -18°; C6-C7-O9-H15 179°	0.0
2	H10-N1-C2-O3 -173°; N1-C2-C4-N5 164°; N5-C6-C7-O8 178°; C6-C7-O9-H15 7°; hydrogen bond N5-H···O3 2.26 Å; hydrogen bond O9-H···N5 1.99 Å	5.1
3	H10-N1-C2-O3 -6°; N1-C2-C4-N5 -8°; N5-C6-C7-O8 155°; C6-C7-O9-H15 -179°	7.6
4	H10-N1-C2-O3 -3°; N1-C2-C4-N5 160°; N5-C6-C7-O8 145°; C6-C7-O9-H15 179°; hydrogen bond N5-H···O3 2.29 Å	12.3
5	H10-N1-C2-O3 -169°; N1-C2-C4-N5 -4°; N5-C6-C7-O8 -13°; C6-C7-O9-H15 2°	19.6